Bond strengths of COS(=O)(=O)OCC(=O)O (calculated, gas phase, 298.15 K, ±2 kJ/mol)

{"bond": "O-H", "radicals_formed": "COS(=O)(=O)OCC([O])=O + hydrogen atom, [H]", "bond_dissociation_enthalpy_kj_per_mol": 470}
{"bond": "C-O", "radicals_formed": "COS(=O)(=O)OC[C]=O + hydroxyl radical, [OH]", "bond_dissociation_enthalpy_kj_per_mol": 458}
{"bond": "C-H", "radicals_formed": "[CH2]OS(=O)(=O)OCC(=O)O + hydrogen atom, [H]", "bond_dissociation_enthalpy_kj_per_mol": 431}
{"bond": "C-H", "radicals_formed": "COS(=O)(=O)O[CH]C(=O)O + hydrogen atom, [H]", "bond_dissociation_enthalpy_kj_per_mol": 397}
{"bond": "C-C", "radicals_formed": "[CH2]OS(=O)(=O)OC + O=[C]O", "bond_dissociation_enthalpy_kj_per_mol": 380}
{"bond": "C-O", "radicals_formed": "methyl radical, [CH3] + [O]S(=O)(=O)OCC(=O)O", "bond_dissociation_enthalpy_kj_per_mol": 377}
{"bond": "O-S", "radicals_formed": "CO[S](=O)=O + [O]CC(=O)O", "bond_dissociation_enthalpy_kj_per_mol": 356}
{"bond": "O-S", "radicals_formed": "methoxy radical, C[O] + O=C(O)CO[S](=O)=O", "bond_dissociation_enthalpy_kj_per_mol": 354}
{"bond": "C-O", "radicals_formed": "COS([O])(=O)=O + [CH2]C(=O)O", "bond_dissociation_enthalpy_kj_per_mol": 343}